## Vibrations, calculated (gas phase, harmonic)

### C[S@@](=O)C[C@](O)(C#N)OC(F)(F)F, C5H6F3NO3S

Harmonic vibrations (cm^-1): 33, 51, 71, 109, 127, 159, 187, 213, 247, 270, 327, 335, 356, 384, 400, 477, 494, 551, 577, 613, 642, 690, 720, 746, 775, 811, 864, 919, 957, 993, 1050, 1059, 1070, 1205, 1215, 1250, 1281, 1300, 1319, 1344, 1441, 1457, 1470, 1511, 2298, 3058, 3082, 3147, 3155, 3195, 3412
Zero-point energy: 319.5 kJ/mol
Entropy at 298.15 K (vibrations below 60 cm^-1 counted as 60): 477.7 J/(mol K)
Rotational constants (GHz): 0.979, 0.582, 0.462

### C[S@@](=O)C[C@@](O)(C#N)S(C)(=O)=O, C5H9NO4S2

Harmonic vibrations (cm^-1): 36, 57, 120, 123, 132, 176, 184, 204, 215, 250, 275, 277, 324, 341, 375, 393, 420, 466, 496, 548, 591, 673, 690, 714, 721, 785, 859, 913, 957, 978, 979, 985, 1059, 1071, 1163, 1196, 1250, 1297, 1347, 1352, 1391, 1441, 1452, 1456, 1462, 1465, 1476, 2279, 3053, 3065, 3072, 3140, 3154, 3171, 3178, 3189, 3466
Zero-point energy: 394.2 kJ/mol
Entropy at 298.15 K (vibrations below 60 cm^-1 counted as 60): 482.4 J/(mol K)
Rotational constants (GHz): 1.319, 0.516, 0.481

### C[S@@](=O)C[C@@](O)(C#N)[S@@](C)=O, C5H9NO3S2

Harmonic vibrations (cm^-1): 54, 68, 90, 127, 132, 181, 206, 217, 229, 247, 284, 298, 331, 364, 374, 377, 447, 514, 575, 624, 683, 709, 709, 735, 865, 928, 951, 955, 972, 1003, 1062, 1068, 1124, 1166, 1238, 1277, 1332, 1340, 1424, 1453, 1458, 1472, 1474, 1498, 2286, 3046, 3049, 3055, 3131, 3155, 3161, 3163, 3165, 3474
Zero-point energy: 378.8 kJ/mol
Entropy at 298.15 K (vibrations below 60 cm^-1 counted as 60): 472.7 J/(mol K)
Rotational constants (GHz): 1.368, 0.603, 0.557

### C[S@@](=O)C[C@](O)(C#N)[S@@](C)=O, C5H9NO3S2

Harmonic vibrations (cm^-1): 41, 65, 82, 115, 145, 180, 206, 210, 218, 245, 284, 317, 339, 361, 380, 419, 442, 462, 589, 644, 686, 705, 719, 725, 860, 897, 954, 958, 969, 980, 1046, 1086, 1132, 1172, 1256, 1270, 1332, 1340, 1435, 1453, 1455, 1462, 1473, 1474, 2273, 3047, 3050, 3053, 3125, 3155, 3158, 3164, 3179, 3476
Zero-point energy: 378.4 kJ/mol
Entropy at 298.15 K (vibrations below 60 cm^-1 counted as 60): 474.5 J/(mol K)
Rotational constants (GHz): 1.398, 0.573, 0.496

### C[S@](=O)C[C@](O)(C#N)[S@@](C)=O, C5H9NO3S2

Harmonic vibrations (cm^-1): 38, 71, 100, 121, 172, 174, 208, 214, 246, 266, 288, 302, 335, 352, 393, 419, 443, 470, 586, 671, 680, 700, 722, 731, 819, 900, 952, 957, 967, 986, 1052, 1076, 1129, 1189, 1264, 1305, 1331, 1344, 1443, 1451, 1456, 1464, 1479, 1515, 2273, 3047, 3050, 3051, 3119, 3157, 3157, 3164, 3175, 3374
Zero-point energy: 378.9 kJ/mol
Entropy at 298.15 K (vibrations below 60 cm^-1 counted as 60): 468.6 J/(mol K)
Rotational constants (GHz): 1.376, 0.624, 0.515

### C[S@@](=O)C[C@@](O)(C#N)c1cccs1, C8H9NO2S2

Harmonic vibrations (cm^-1): 33, 44, 85, 109, 135, 164, 197, 210, 258, 276, 283, 341, 384, 411, 419, 467, 513, 578, 587, 652, 680, 709, 718, 727, 741, 768, 846, 853, 870, 906, 922, 956, 978, 1051, 1063, 1073, 1101, 1129, 1199, 1235, 1276, 1293, 1345, 1390, 1438, 1457, 1464, 1478, 1491, 1577, 2282, 3052, 3069, 3135, 3153, 3180, 3210, 3228, 3254, 3526
Zero-point energy: 418.5 kJ/mol
Entropy at 298.15 K (vibrations below 60 cm^-1 counted as 60): 477.6 J/(mol K)
Rotational constants (GHz): 1.298, 0.398, 0.360